## Isomers of C10H13F3NO2PS (calculated, gas phase, 298.15 K, from a machine-learned potential, ±1.2 kJ/mol)

isomer,enthalpy above the lowest of these (kJ/mol)
CC[P@](c1nc(C(F)F)c(C=O)s1)[C@@H](F)CCO,0.0
CC[P@](c1nc(C(F)F)c(C=O)s1)[C@H](F)CCO,4.8